## Conformers, calculated (gas phase, atoms numbered as in the SMILES, hydrogens last, ±0.4 kJ/mol)

### O[C@H](NC[C@@H]1CCCCCS1)c1cnnc(C(F)(F)F)n1

conformer	shape	energy above the lowest (kJ/mol)
1	H22-O1-C2-N3 139°; O1-C2-N3-C4 -53°; C2-N3-C4-C5 86°; N3-C4-C5-C6 -172°; O1-C2-C12-C13 168°; hydrogen bond O1-H···N21 2.03 Å	0.0
2	H22-O1-C2-N3 129°; O1-C2-N3-C4 62°; C2-N3-C4-C5 -178°; N3-C4-C5-C6 -167°; O1-C2-C12-C13 173°; hydrogen bond O1-H···N21 2.03 Å	0.7
3	H22-O1-C2-N3 97°; O1-C2-N3-C4 59°; C2-N3-C4-C5 -176°; N3-C4-C5-C6 -168°; O1-C2-C12-C13 -166°; hydrogen bond O1-H···N21 2.10 Å	2.3
4	H22-O1-C2-N3 107°; O1-C2-N3-C4 58°; C2-N3-C4-C5 -180°; N3-C4-C5-C6 -173°; O1-C2-C12-C13 -172°; hydrogen bond O1-H···N21 2.06 Å	3.1

### CN(C)C[C@H](C#N)P(C)C

conformer	shape	energy above the lowest (kJ/mol)
1	C1-N2-C4-C5 66°; N2-C4-C5-C6 166°; C4-C5-P8-C9 61°	0.0
2	C1-N2-C4-C5 159°; N2-C4-C5-C6 77°; C4-C5-P8-C9 88°	0.2
3	C1-N2-C4-C5 165°; N2-C4-C5-C6 -60°; C4-C5-P8-C9 75°	1.7
4	C1-N2-C4-C5 65°; N2-C4-C5-C6 -77°; C4-C5-P8-C9 73°	4.0
5	C1-N2-C4-C5 -69°; N2-C4-C5-C6 88°; C4-C5-P8-C9 -162°	6.2